**Computed geometry (gas phase, Å, at the energy minimum)**

33
C11H19OPSi
H 0.2797 -3.4498 2.4884
H -1.9924 0.0884 -3.6020
C -0.5391 -2.4520 1.1031
H -0.7186 2.9762 0.1102
H -2.3261 1.8173 -3.6768
C 1.4785 0.0853 3.3676
C -0.7992 -0.2130 -0.5915
H 3.3285 -1.9722 0.7829
O -0.4703 -3.5578 1.8852
H 0.9113 0.5333 0.4669
Si -0.9575 1.2904 -1.6911
H 3.0847 -0.2221 0.9373
H 1.0268 0.7983 -3.0951
C 0.3634 -1.3863 1.2255
C -1.5567 -2.4090 0.1515
H 0.5170 0.0959 3.8776
H -2.4750 -1.2967 -1.4088
H 0.6366 2.5205 -3.1384
H 1.4630 1.8375 -1.7410
H 1.5288 0.9358 2.6873
C 3.1710 -1.1585 1.4888
H -1.5682 3.6608 -1.2751
H 2.2656 0.1812 4.1149
C -2.2465 0.9634 -3.0022
H -2.4145 2.5843 -0.1597
H -3.2314 0.7973 -2.5634
C -1.4626 2.7656 -0.6601
H -2.2353 -3.2468 0.0772
C 0.2092 -0.2901 0.3718
P 1.6756 -1.5110 2.4884
C -1.6771 -1.3053 -0.6767
C 0.6945 1.6436 -2.4914
H 4.0363 -1.1041 2.1488
SMILES: CP(C)c1cc([Si](C)(C)C)ccc1O

38
C16H15BrN3O2P
O 2.0659 3.1684 -3.5213
H 0.7946 4.2625 2.6224
C 0.8342 3.3866 0.6757
H 0.3800 0.5258 -4.2620
H 0.6595 -3.0402 -3.4387
C 0.5445 -1.0246 2.7365
C 0.4872 3.4354 1.9999
C 0.3938 1.2523 -2.1973
C 0.4221 2.2946 -0.1229
O -1.4797 0.3446 2.3562
C -0.4992 -2.9383 3.2814
C 0.7931 -2.1039 -2.8972
C -0.2778 2.3971 2.5774
P -0.8324 -1.2432 -2.8089
C -0.7340 0.1788 -0.3736
H -2.6400 -1.9469 -1.3347
C -0.8114 -0.8134 2.6801
C -0.6964 1.3311 1.8208
H -1.3158 -0.6141 0.0722
H 1.5123 -1.4964 -3.4439
N 0.7724 2.2676 -1.4358
H -1.0889 -2.6080 -0.7621
H 1.4200 4.1721 0.2207
H 1.6000 -2.7800 3.2482
C -1.6854 -2.3698 -1.6441
N 0.7126 -2.3388 3.1056
H -2.5444 -2.1622 3.0699
H -0.5744 -3.9681 3.5793
H 1.3750 -0.3681 2.5550
H 1.7202 3.1029 -2.5995
Br -0.7114 2.4802 4.4016
N 1.5270 2.1413 -4.2334
C -0.3499 1.2634 0.4478
H 1.1856 -2.3152 -1.9023
C -1.4811 -2.0124 3.0186
H -1.8917 -3.2923 -2.1867
C 0.7757 1.2938 -3.6111
C -0.3620 0.1369 -1.6938
SMILES: CP(C)c1cc2c(Oc3cc[nH]c3)c(Br)ccc2nc1/C=N\O

34
C13H16F3OP
H -3.6733 -0.7896 1.6397
H -0.6608 -2.8611 2.9714
H 1.9403 -0.4001 -2.6684
C 1.0783 1.5129 -3.0425
H -0.7437 -2.3571 0.6878
C 0.6525 -2.2419 -1.5577
H 0.0076 1.3003 -3.1454
C 1.0835 2.6126 -0.2150
C 1.7255 0.4977 -2.0985
H 0.7635 3.2354 0.6213
H 2.1756 2.6488 -0.2413
H 0.6818 4.3259 -1.4468
H -0.5036 3.0207 -1.6254
P -1.6424 -0.5935 2.9565
H 0.2424 -1.7226 3.9895
C -0.3742 -1.3559 0.5212
C -0.6597 -0.3396 1.4299
C -0.7526 -2.0328 3.6746
C -0.1640 0.9330 1.1599
H -3.7427 -1.7826 3.0966
F 0.0720 -3.3768 -1.1576
H 2.6894 0.9066 -1.7852
H 1.5403 1.4282 -4.0239
C 0.5632 3.2455 -1.5045
H -2.8313 -2.3510 1.6866
F 0.1875 -1.9887 -2.7926
F 1.9621 -2.5066 -1.6852
C 0.8968 0.1802 -0.8794
H -0.3800 1.7367 1.8543
C -3.1042 -1.4711 2.2700
O 1.2742 2.8581 -2.6601
C 0.6023 1.2068 0.0275
C 0.3891 -1.1008 -0.6120
H -1.2953 -2.3779 4.5546
SMILES: CP(C)c1cc2c(c(C(F)(F)F)c1)CCOCC2

27
C11H11N2O2P
H 4.6137 -0.8956 1.0407
P 2.3500 -1.6529 0.6728
C -1.1866 0.2203 0.0391
C -0.8926 1.0484 -1.0245
H 3.0374 -1.6741 -1.6734
H 3.4494 0.2740 1.6654
C -2.8952 1.4741 1.4255
H -2.8584 1.3864 -1.9926
C 0.3824 1.0406 -1.5631
C 2.8880 -2.4281 -0.9015
H -2.3824 2.6945 -0.8677
C -2.6347 0.7161 0.1334
O -3.0639 0.6226 2.4463
N -4.4607 -1.0901 -0.3525
C -3.6558 -0.2943 -0.1154
H -3.1962 1.1541 3.2420
O -2.9010 2.6677 1.5293
H -0.4504 -1.2869 1.4372
H 3.8202 -2.9642 -0.7256
C 1.0097 -0.5699 0.0028
C -2.2893 1.6374 -1.1011
C 3.6716 -0.3895 0.8312
H 3.7627 0.1940 -0.0841
C -0.2572 -0.6259 0.6047
H 0.6899 1.6567 -2.3978
N 1.3096 0.2309 -1.0376
H 2.1398 -3.1463 -1.2333
SMILES: CP(C)c1cc2c(cn1)C[C@]2(C#N)C(=O)O

25
C9H13N2P
H -0.4714 -3.3626 -1.0680
H -2.4215 1.4721 2.4268
C 0.3915 -0.6602 -0.6854
H -0.5922 3.4716 2.9868
P 1.2808 -1.8264 -1.8062
H 0.8968 -4.2121 -1.8346
C 0.2178 -1.6525 -3.2922
H 2.1834 0.4108 -0.1313
C -0.4476 2.4547 2.6301
C -1.6437 1.9262 1.8182
H 0.8835 3.2179 1.0743
H -2.1053 2.7226 1.2295
N -0.9297 -0.8152 -0.5659
H 0.3844 -0.6784 -3.7497
C 1.1117 0.3331 -0.0030
C 0.3871 1.1616 0.8178
H 1.7070 2.1693 2.2218
C 0.7695 2.3227 1.6908
C -0.9923 0.9381 0.8917
H -0.2952 1.8137 3.4986
H -0.8343 -1.7564 -3.0313
C 0.6130 -3.4076 -1.1564
H 1.0487 -3.6158 -0.1804
H 0.4984 -2.4195 -4.0138
N -1.6405 -0.0077 0.2316
SMILES: CP(C)c1cc2c(nn1)CCC2